# Bond dissociation enthalpies, computed (gas phase, 298.15 K, machine-learned potential, ±0.4 kcal/mol)

## C=CCOCCO

| bond | radicals formed | bond dissociation enthalpy (kcal/mol) |
| --- | --- | --- |
| C-C | [CH]=C (vinyl radical) + [CH2]OCCO | 97.1 |
| C-O | [CH2]C=C (allyl radical) + [O]CCO | 71.1 |
| C-O | C=CC[O] + [CH2]CO | 87.8 |
| C-C | [CH2]OCC=C + [CH2]O | 85.3 |
| C-O | [CH2]COCC=C + [OH] (hydroxyl radical) | 96.2 |
| C-H | [CH]=CCOCCO + [H] (hydrogen atom) | 111.2 |
| C-H | C=[C]COCCO + [H] (hydrogen atom) | 108.9 |
| C-H | C=C[CH]OCCO + [H] (hydrogen atom) | 80.9 |
| C-H | C=CCO[CH]CO + [H] (hydrogen atom) | 96.1 |
| C-H | C=CCOC[CH]O + [H] (hydrogen atom) | 94.9 |
| O-H | C=CCOCC[O] + [H] (hydrogen atom) | 106.6 |

## C=CCOCCl

| bond | radicals formed | bond dissociation enthalpy (kcal/mol) |
| --- | --- | --- |
| C-C | [CH]=C (vinyl radical) + [CH2]OCCl | 99.0 |
| C-O | [CH2]C=C (allyl radical) + [O]CCl | 71.1 |
| C-O | C=CC[O] + [CH2]Cl | 87.0 |
| C-Cl | [CH2]OCC=C + [Cl] (chlorine atom) | 83.9 |
| C-H | [CH]=CCOCCl + [H] (hydrogen atom) | 111.7 |
| C-H | C=[C]COCCl + [H] (hydrogen atom) | 109.4 |
| C-H | C=C[CH]OCCl + [H] (hydrogen atom) | 82.9 |
| C-H | C=CCO[CH]Cl + [H] (hydrogen atom) | 97.0 |

## C=CCOCF

| bond | radicals formed | bond dissociation enthalpy (kcal/mol) |
| --- | --- | --- |
| C-C | [CH]=C (vinyl radical) + [CH2]OCF | 98.4 |
| C-O | [CH2]C=C (allyl radical) + [O]CF | 68.7 |
| C-O | C=CC[O] + [CH2]F | 94.2 |
| C-F | [CH2]OCC=C + [F] (fluorine atom) | 115.9 |
| C-H | [CH]=CCOCF + [H] (hydrogen atom) | 111.4 |
| C-H | C=[C]COCF + [H] (hydrogen atom) | 109.2 |
| C-H | C=C[CH]OCF + [H] (hydrogen atom) | 82.2 |
| C-H | C=CCO[CH]F + [H] (hydrogen atom) | 99.2 |